**Calculated vibrations (isolated molecules, harmonic)**

C=C(C)[C@@H]1O[C@@H]1F, C5H7FO:

Vibrational wavenumbers, cm⁻¹: 52, 149, 179, 238, 368, 406, 484, 558, 621, 742, 800, 874, 928, 937, 1008, 1022, 1069, 1091, 1162, 1174, 1276, 1297, 1395, 1415, 1445, 1478, 1491, 1503, 1713, 3031, 3091, 3124, 3136, 3158, 3178, 3255
Zero-point energy: 292.2 kJ/mol
Entropy at 298.15 K (vibrations below 60 cm^-1 counted as 60): 349.7 J/(mol K)
Rotational constants (GHz): 4.365, 1.945, 1.908

C=C(C)[C@@H]1O[C@H]1F, C5H7FO:

Vibrational wavenumbers, cm⁻¹: 63, 152, 185, 219, 309, 439, 450, 540, 579, 708, 825, 895, 935, 974, 997, 1019, 1074, 1086, 1155, 1179, 1282, 1295, 1362, 1416, 1450, 1487, 1500, 1513, 1707, 3036, 3101, 3136, 3139, 3148, 3184, 3239
Zero-point energy: 291.8 kJ/mol
Entropy at 298.15 K (vibrations below 60 cm^-1 counted as 60): 351.8 J/(mol K)
Rotational constants (GHz): 5.816, 1.673, 1.412

O=C(O)COCCc1nc(F)cs1, C7H8FNO3S:

Vibrational wavenumbers, cm⁻¹: 25, 57, 74, 93, 149, 197, 222, 265, 275, 283, 308, 434, 450, 526, 557, 564, 573, 604, 666, 680, 736, 767, 837, 855, 879, 883, 981, 1017, 1037, 1075, 1094, 1143, 1173, 1184, 1242, 1248, 1285, 1315, 1359, 1379, 1383, 1398, 1439, 1468, 1479, 1523, 1531, 1601, 1828, 3009, 3045, 3048, 3058, 3098, 3121, 3283, 3509
Zero-point energy: 402.6 kJ/mol
Entropy at 298.15 K (vibrations below 60 cm^-1 counted as 60): 460.4 J/(mol K)
Rotational constants (GHz): 1.235, 0.433, 0.333

O=C(Oc1cccs1)[C@@H]1O[C@@H](/C=N/O)Sc2nnccc21, C12H9N3O4S2:

Vibrational wavenumbers, cm⁻¹: 2, 24, 32, 37, 48, 78, 95, 143, 154, 162, 219, 239, 272, 281, 300, 314, 328, 347, 384, 415, 432, 442, 494, 498, 515, 546, 558, 568, 596, 668, 695, 699, 738, 748, 768, 778, 785, 822, 846, 859, 866, 908, 918, 938, 944, 978, 989, 1025, 1062, 1063, 1103, 1129, 1136, 1143, 1164, 1175, 1198, 1211, 1248, 1260, 1268, 1284, 1305, 1340, 1357, 1388, 1393, 1451, 1457, 1484, 1579, 1580, 1606, 1704, 1828, 3086, 3121, 3147, 3198, 3212, 3225, 3261, 3283, 3837
Zero-point energy: 537.0 kJ/mol
Entropy at 298.15 K (vibrations below 60 cm^-1 counted as 60): 586.2 J/(mol K)
Rotational constants (GHz): 0.377, 0.169, 0.124

O=C(Oc1cccs1)[C@@H]1O[C@H](/C=N\O)Sc2nnccc21, C12H9N3O4S2:

Vibrational wavenumbers, cm⁻¹: 15, 17, 27, 41, 50, 57, 101, 113, 146, 152, 163, 244, 275, 295, 319, 335, 365, 381, 397, 419, 427, 496, 510, 517, 532, 550, 559, 570, 659, 681, 699, 706, 717, 752, 761, 775, 788, 813, 849, 863, 868, 888, 904, 913, 934, 941, 995, 1051, 1058, 1067, 1104, 1119, 1132, 1140, 1153, 1185, 1200, 1243, 1253, 1261, 1289, 1303, 1313, 1329, 1351, 1380, 1394, 1414, 1450, 1482, 1579, 1593, 1606, 1713, 1820, 3024, 3054, 3190, 3208, 3208, 3224, 3239, 3259, 3842
Zero-point energy: 537.2 kJ/mol
Entropy at 298.15 K (vibrations below 60 cm^-1 counted as 60): 587.8 J/(mol K)
Rotational constants (GHz): 0.417, 0.170, 0.134

C(#C[C@@]12CCC[C@H]1SCSC2)[C@@H]1CCCCS1, C14H20S3:

Vibrational wavenumbers, cm⁻¹: 1, 29, 34, 79, 98, 105, 130, 164, 194, 213, 250, 266, 268, 300, 318, 342, 352, 373, 392, 422, 466, 475, 492, 542, 612, 654, 671, 681, 692, 700, 744, 780, 788, 794, 822, 826, 850, 897, 899, 920, 926, 938, 974, 1014, 1020, 1030, 1040, 1074, 1080, 1096, 1103, 1122, 1131, 1148, 1173, 1185, 1194, 1215, 1233, 1239, 1249, 1263, 1264, 1287, 1291, 1300, 1315, 1322, 1333, 1336, 1351, 1370, 1378, 1389, 1394, 1432, 1461, 1469, 1480, 1487, 1489, 1495, 1498, 1515, 2309, 3005, 3017, 3025, 3030, 3033, 3035, 3037, 3040, 3046, 3062, 3075, 3076, 3081, 3089, 3104, 3105, 3106, 3114, 3129, 3129
Zero-point energy: 821.7 kJ/mol
Entropy at 298.15 K (vibrations below 60 cm^-1 counted as 60): 553.1 J/(mol K)
Rotational constants (GHz): 0.600, 0.189, 0.180